Enthalpies of isomers of C8H12O3S (computed, isolated molecules, 298.15 K, from a machine-learned potential, ±0.2 kcal/mol)

isomer,relative enthalpy (kcal/mol)
C#CC[C@H](C[S@](C)=O)OC(C)=O,0.5
C#CC[C@H](C[S@@](C)=O)OC(C)=O,0.0